Computed reaction enthalpies from bond strengths (isolated molecules, 298.15 K, bond dissociation enthalpies in kcal/mol, ±0.5 kcal/mol)

NC(=O)C=CCl + S → NS + O=CC=CCl
Broken: N-C in NC(=O)C=CCl 98.5, S-H in S 90.9
Formed: N-S in NS 66.6, C-H in O=CC=CCl 90.3
ΔH = 189.4 - 156.9 = 32.5 kcal/mol

CC(C)c1cnccn1 + [H][H] → CCC + c1cnccn1
Broken: C-C in CC(C)c1cnccn1 98.4, H-H in [H][H] 104.1
Formed: C-H in CCC 98.4, C-H in c1cnccn1 107.5
ΔH = 202.5 - 205.9 = -3.4 kcal/mol